**Enthalpies of isomers of C8H15BN2O4, calculated (gas phase, 298.15 K, machine-learned potential, ±0.2 kcal/mol)**

| isomer | relative enthalpy (kcal/mol) |
| --- | --- |
| CCO[C@@H]1C[C@@]1(NC(=O)[C@H]1CN1)B(O)O | 0.0 |
| CCO[C@@H]1C[C@@]1(NC(=O)[C@@H]1CN1)B(O)O | 0.2 |
| CCO[C@@H]1C[C@]1(NC(=O)[C@@H]1CN1)B(O)O | 1.6 |
| CCO[C@@H]1C[C@]1(NC(=O)[C@H]1CN1)B(O)O | 2.3 |